# Acidities, calculated (isolated molecules, 298.15 K, ±0.02 eV)

## O=CC1CCOCC1

| ion formed | atom | deprotonation enthalpy (eV) |
| --- | --- | --- |
| O=C[C-]1CCOCC1 | C | 15.605 |

## CCC(N)C(=O)O

| ion formed | atom | deprotonation enthalpy (eV) |
| --- | --- | --- |
| CCC(N)C(=O)[O-] | O | 14.791 |
| CC[C-](N)C(=O)O | C | 16.005 |

## SCCCc1ccccc1

| ion formed | atom | deprotonation enthalpy (eV) |
| --- | --- | --- |
| [S-]CCCc1ccccc1 | S | 15.168 |